Calculated deprotonation enthalpies (gas phase, 298.15 K, ±0.5 kcal/mol)

**CC1CCCC(C#N)N1**

| ion formed | atom | deprotonation enthalpy (kcal/mol) |
| --- | --- | --- |
| CC1CCCC(C#N)[N-]1 | N | 374.8 |
| CC1CCC[C-](C#N)N1 | C | 376.0 |

**CC(CCC=O)C(=O)O**

| ion formed | atom | deprotonation enthalpy (kcal/mol) |
| --- | --- | --- |
| CC(CCC=O)C(=O)[O-] | O | 338.4 |
| C[C-](CCC=O)C(=O)O | C | 362.8 |

**CCC(=O)N(C)C**

| ion formed | atom | deprotonation enthalpy (kcal/mol) |
| --- | --- | --- |
| C[CH-]C(=O)N(C)C | C | 376.6 |

**COC(=O)CC(N)CN**

| ion formed | atom | deprotonation enthalpy (kcal/mol) |
| --- | --- | --- |
| COC(=O)[CH-]C(N)CN | C | 365.2 |
| COC(=O)CC([NH-])CN | N | 384.6 |
| COC(=O)CC(N)C[NH-] | N | 387.3 |

**C=CCC(C)(N)O**

| ion formed | atom | deprotonation enthalpy (kcal/mol) |
| --- | --- | --- |
| C=CCC(C)(N)[O-] | O | 368.1 |
| C=CCC(C)([NH-])O | N | 380.1 |